## Vibrations, calculated (gas phase, harmonic)

### CC(=O)OCC(=O)CCO, C6H10O4

Vibrational wavenumbers, cm⁻¹: 70, 76, 91, 104, 132, 159, 218, 278, 324, 338, 420, 461, 577, 583, 604, 624, 701, 844, 855, 881, 920, 1016, 1020, 1060, 1074, 1088, 1112, 1160, 1225, 1242, 1286, 1313, 1348, 1399, 1405, 1417, 1448, 1478, 1480, 1482, 1488, 1514, 1780, 1793, 3038, 3056, 3067, 3072, 3111, 3123, 3129, 3145, 3184, 3733
Zero-point energy: 102.3 kcal/mol
Entropy at 298.15 K (vibrations below 60 cm^-1 counted as 60): 428.3 J/(mol K)
Rotational constants (GHz): 2.287, 0.926, 0.794

### C#C[C@H]1CCN(C=C)C(=O)C1, C9H11NO

Vibrational wavenumbers, cm⁻¹: 58, 75, 140, 158, 185, 254, 266, 316, 363, 426, 439, 543, 555, 578, 597, 656, 658, 707, 714, 739, 832, 861, 908, 923, 991, 998, 1026, 1057, 1085, 1122, 1134, 1190, 1243, 1260, 1299, 1321, 1331, 1357, 1370, 1377, 1396, 1453, 1462, 1472, 1494, 1529, 1684, 1737, 2173, 3031, 3049, 3052, 3065, 3082, 3110, 3131, 3177, 3235, 3268, 3461
Zero-point energy: 114.6 kcal/mol
Entropy at 298.15 K (vibrations below 60 cm^-1 counted as 60): 416.9 J/(mol K)
Rotational constants (GHz): 1.609, 0.912, 0.780

### S[C@H]1CCCCS1, C5H10S2

Vibrational wavenumbers, cm⁻¹: 110, 195, 209, 249, 308, 319, 387, 395, 495, 652, 688, 770, 832, 850, 884, 939, 976, 980, 1046, 1084, 1102, 1140, 1192, 1226, 1259, 1286, 1305, 1334, 1374, 1380, 1393, 1470, 1478, 1488, 1498, 2692, 3019, 3030, 3032, 3036, 3044, 3078, 3082, 3087, 3104
Zero-point energy: 89.3 kcal/mol
Entropy at 298.15 K (vibrations below 60 cm^-1 counted as 60): 360.9 J/(mol K)
Rotational constants (GHz): 3.135, 1.332, 0.997

### Nc1ccc(NC(=O)NCCl)cc1, C8H10ClN3O

Vibrational wavenumbers, cm⁻¹: 10, 27, 68, 74, 86, 170, 288, 292, 316, 349, 362, 401, 425, 427, 439, 516, 557, 584, 615, 650, 670, 689, 738, 771, 810, 830, 842, 863, 922, 960, 974, 1033, 1044, 1087, 1142, 1189, 1191, 1255, 1272, 1308, 1316, 1324, 1350, 1360, 1438, 1475, 1480, 1551, 1563, 1631, 1657, 1676, 1778, 3129, 3178, 3178, 3198, 3201, 3208, 3573, 3608, 3638, 3677
Zero-point energy: 113.6 kcal/mol
Entropy at 298.15 K (vibrations below 60 cm^-1 counted as 60): 471.6 J/(mol K)
Rotational constants (GHz): 1.280, 0.338, 0.306